**Reaction thermochemistry, calculated (gas phase, 298.15 K, ±0.6 kcal/mol)**

reaction: reaction enthalpy (kcal/mol); Gibbs energy of reaction (kcal/mol)
CN(C(Cl)C#N)[N+](=O)[O-] + Cl (hydrogen chloride) → CN(CC#N)[N+](=O)[O-] + ClCl (chlorine): 24.6; 23.8
CC#N (acetonitrile) + CN(C)[N+](=O)[O-] → CN(CC#N)[N+](=O)[O-] + C (methane): 2.8; 4.0
C#N (hydrogen cyanide) + CCN(C)[N+](=O)[O-] → CN(CC#N)[N+](=O)[O-] + C (methane): -3.3; -3.2
CN(CC(N)=O)[N+](=O)[O-] → CN(CC#N)[N+](=O)[O-] + O (water): 22.2; 10.6
N#CCN(CCl)[N+](=O)[O-] + Cl (hydrogen chloride) → CN(CC#N)[N+](=O)[O-] + ClCl (chlorine): 27.7; 26.8